Conformers (calculated, gas phase, atoms numbered as in the SMILES, hydrogens last, ±0.4 kJ/mol)

C=CCCC(=N)OC[N+](=O)[O-]

conformer: shape | energy above the lowest (kJ/mol)
- 1: C1-C2-C3-C4 117°; C2-C3-C4-C5 -61°; C3-C4-C5-N6 124°; C4-C5-O7-C8 -176°; C5-O7-C8-N9 78° | 0.0
- 2: C1-C2-C3-C4 1°; C2-C3-C4-C5 72°; C3-C4-C5-N6 0°; C4-C5-O7-C8 -175°; C5-O7-C8-N9 77° | 0.6
- 3: C1-C2-C3-C4 119°; C2-C3-C4-C5 61°; C3-C4-C5-N6 -121°; C4-C5-O7-C8 175°; C5-O7-C8-N9 -78° | 1.0
- 4: C1-C2-C3-C4 118°; C2-C3-C4-C5 179°; C3-C4-C5-N6 -115°; C4-C5-O7-C8 177°; C5-O7-C8-N9 -77° | 2.4
- 5: C1-C2-C3-C4 -16°; C2-C3-C4-C5 -72°; C3-C4-C5-N6 110°; C4-C5-O7-C8 170°; C5-O7-C8-N9 -78° | 5.3

C=C[C@@H]1C[C@H]2CCCS[C@@H]2CC[C@@]1(O)NCC1CCC1

- 1: C1-C2-C3-C4 -99°; C12-C13-O14-H39 72°; C12-C13-N15-C16 64°; C13-N15-C16-C17 164°; N15-C16-C17-C18 -69°; C4 on C5 equatorial; C11 on C10 equatorial | 0.0
- 2: C1-C2-C3-C4 -105°; C12-C13-O14-H39 177°; C12-C13-N15-C16 -38°; C13-N15-C16-C17 -72°; N15-C16-C17-C18 -63°; C4 on C5 equatorial; C11 on C10 equatorial | 0.4
- 3: C1-C2-C3-C4 -92°; C12-C13-O14-H39 173°; C12-C13-N15-C16 -45°; C13-N15-C16-C17 -174°; N15-C16-C17-C18 -172° | 8.0
- 4: C1-C2-C3-C4 105°; C12-C13-O14-H39 -88°; C12-C13-N15-C16 -58°; C13-N15-C16-C17 -174°; N15-C16-C17-C18 -169° | 10.9
- 5: C1-C2-C3-C4 -116°; C12-C13-O14-H39 75°; C12-C13-N15-C16 60°; C13-N15-C16-C17 -179°; N15-C16-C17-C18 68° | 13.9

C=C[C@@H]1C[C@H]2CCCS[C@@H]2CC[C@]1(O)NCC1CCC1

- 1: C1-C2-C3-C4 -125°; C12-C13-O14-H39 -51°; C12-C13-N15-C16 54°; C13-N15-C16-C17 171°; N15-C16-C17-C18 -173°; C4 on C5 equatorial; C11 on C10 equatorial | 0.0
- 2: C1-C2-C3-C4 1°; C12-C13-O14-H39 44°; C12-C13-N15-C16 62°; C13-N15-C16-C17 -164°; N15-C16-C17-C18 -49°; C4 on C5 equatorial; C11 on C10 equatorial | 0.7
- 3: C1-C2-C3-C4 3°; C12-C13-O14-H39 42°; C12-C13-N15-C16 59°; C13-N15-C16-C17 180°; N15-C16-C17-C18 -54°; C4 on C5 equatorial; C11 on C10 equatorial | 1.3
- 4: C1-C2-C3-C4 -133°; C12-C13-O14-H39 165°; C12-C13-N15-C16 49°; C13-N15-C16-C17 62°; N15-C16-C17-C18 167° | 3.8
- 5: C1-C2-C3-C4 14°; C12-C13-O14-H39 42°; C12-C13-N15-C16 58°; C13-N15-C16-C17 -105°; N15-C16-C17-C18 -168° | 10.8

C=C(B(O)O)c1cccc(C)c1

- 1: C1-C2-B3-O4 -9°; C2-B3-O4-H15 178°; C2-B3-O5-H16 0°; C1-C2-C6-C7 134° | 0.0
- 2: C1-C2-B3-O4 156°; C2-B3-O4-H15 1°; C2-B3-O5-H16 -6°; C1-C2-C6-C7 -41° | 9.6
- 3: C1-C2-B3-O4 158°; C2-B3-O4-H15 2°; C2-B3-O5-H16 -5°; C1-C2-C6-C7 138° | 9.8
- 4: C1-C2-B3-O4 -1°; C2-B3-O4-H15 179°; C2-B3-O5-H16 -179°; C1-C2-C6-C7 137° | 19.0
- 5: C1-C2-B3-O4 -176°; C2-B3-O4-H15 178°; C2-B3-O5-H16 -179°; C1-C2-C6-C7 41° | 19.0